A relaxed molecule, calculated positions (Å). Atoms in the order of the SMILES, hydrogens last

20
C8H6BFO4
O -1.693 1.205 1.202
C -0.511 1.221 1.501
B -0.062 1.865 2.926
O -1.063 2.202 3.764
O 1.220 2.054 3.279
C 0.556 0.709 0.521
O 1.684 1.152 0.689
C 0.246 -0.231 -0.574
C -0.957 -0.941 -0.653
C -1.165 -1.847 -1.685
C -0.169 -2.017 -2.628
F -0.369 -2.882 -3.627
C 1.034 -1.326 -2.582
C 1.236 -0.437 -1.542
H -1.918 2.031 3.358
H 1.801 1.827 2.543
H -1.728 -0.789 0.083
H -2.082 -2.411 -1.766
H 1.779 -1.497 -3.343
H 2.162 0.114 -1.463

Bonds of each atom but hydrogen, with their lengths:
O1: C2 1.219
C2: O1 1.219, B3 1.627, C6 1.537
B3: C2 1.627, O4 1.348, O5 1.343
O4: B3 1.348, H15 0.962
O5: B3 1.343, H16 0.965
C6: C2 1.537, O7 1.223, C8 1.476
O7: C6 1.223
C8: C6 1.476, C9 1.399, C14 1.400
C9: C8 1.399, C10 1.389, H17 1.077
C10: C9 1.389, C11 1.382, H18 1.080
C11: C10 1.382, F12 1.336, C13 1.388
F12: C11 1.336
C13: C11 1.388, C14 1.383, H19 1.079
C14: C8 1.400, C13 1.383, H20 1.080

Double bonds: O1=C2, C6=O7
Aromatic bonds: C8:C9, C8:C14, C9:C10, C10:C11, C11:C13, C13:C14

SMILES: O=C(B(O)O)C(=O)c1ccc(F)cc1